Enthalpies of isomers of C16H24N4S (computed, gas phase, 298.15 K, ±0.3 kcal/mol)

isomer	ΔH relative to the lowest isomer listed (kcal/mol)
CC(C)(C)[C@@H]1C[C@@H](NCc2ccc3snnc3c2)CCN1	0.0
CC(C)(C)[C@@H]1C[C@H](NCc2ccc3snnc3c2)CCN1	0.1